## Car of single atoms of Ca and F, Ca22F4, computed

Start (Å):
Ca (-7.87, 0.03, 0.07); Ca (-5.47, -0.01, 0.04); Ca (-3.14, 0.01, 0.01); Ca (-0.92, 0.03, 0.04); Ca (1.34, -0.05, -0.07); Ca (3.63, 0.02, -0.01); Ca (5.88, -0.04, -0.07); Ca (7.75, 0.43, -0.03); Ca (7.83, 2.90, 0.07); Ca (5.87, 3.03, -0.10); Ca (3.73, 3.53, 0.02); Ca (2.72, 5.53, -0.04); Ca (0.94, 6.23, 0.01); Ca (-1.42, 6.31, 0.01); Ca (-3.46, 5.79, -0.03); Ca (-4.30, 3.62, -0.05); Ca (-6.36, 3.08, 0.02); Ca (-7.83, 2.26, -0.06); F (-2.60, -2.39, 0.03); F (-6.85, -2.30, 0.04); F (-5.72, -4.26, -0.03); F (-3.76, -4.29, -0.09); Ca (6.91, -2.34, -0.02); Ca (2.45, -2.35, -0.00); Ca (3.63, -4.28, -0.13); Ca (5.75, -4.23, 0.01)

Relaxed: Ca22F4
Energy released: 93.9 eV, ±2%

Relaxed positions (Å):
Ca (-11.13, 0.93, -0.18); Ca (-7.75, -0.36, 0.02); Ca (-4.43, -1.68, 0.49); Ca (-1.40, -0.51, 0.41); Ca (0.96, 1.98, -1.73); Ca (4.24, 0.09, -2.04); Ca (7.77, -0.25, -1.34); Ca (11.44, -0.28, -1.53); Ca (9.15, 2.78, 0.10); Ca (6.37, 0.83, 1.88); Ca (2.54, 0.61, 1.21); Ca (5.20, 3.27, -0.53); Ca (2.10, 4.35, 1.22); Ca (-1.43, 3.27, 0.88); Ca (-4.71, 5.22, 0.80); Ca (-4.62, 1.95, -1.00); Ca (-8.08, 3.53, 0.12); Ca (-11.53, 4.86, -0.73); F (-2.86, -1.19, 1.85); F (-9.81, -0.70, -0.46); F (-6.54, -2.04, 0.58); F (-2.77, -1.64, -0.85); Ca (9.89, -0.61, 1.71); Ca (1.62, -2.13, -1.15); Ca (5.36, -2.55, 0.43); Ca (9.16, -3.50, -0.51)

* * *

## Spring of single atoms of Al and O, Al12O13

Start (Å):
O (2.79, 0.00, 0.10); Al (2.27, 1.72, 0.46); O (0.78, 2.63, 0.84); Al (-0.98, 2.54, 1.08); O (-2.30, 1.53, 1.44); Al (-2.72, -0.25, 1.92); O (-2.03, -1.81, 2.18); Al (-0.57, -2.70, 2.52); O (1.14, -2.47, 2.88); Al (2.48, -1.27, 3.38); O (2.69, 0.55, 3.69); Al (1.80, 2.05, 4.00); O (0.26, 2.69, 4.38); Al (-1.43, 2.32, 4.76); O (-2.63, 1.06, 5.16); Al (-2.64, -0.74, 5.46); O (-1.65, -2.13, 5.78); Al (0.01, -2.77, 6.19); O (1.58, -2.23, 6.57); Al (2.53, -0.79, 6.97); O (2.51, 0.88, 7.32); Al (1.50, 2.26, 7.61); O (-0.29, 2.72, 8.02); Al (-1.71, 2.10, 8.41); O (-2.78, 0.55, 8.82)

Relaxed: Al12O13
Energy released: 24.0 eV, ±2%

* * *

## Spring of single atoms of Si, Si25

Start (Å):
Si 3.21 -0.14 0.06
Si 2.39 1.87 0.42
Si 0.87 2.93 0.76
Si -1.16 2.88 1.18
Si -2.55 1.65 1.62
Si -3.01 -0.25 1.98
Si -2.30 -2.12 2.52
Si -0.64 -3.01 2.91
Si 1.32 -2.71 3.33
Si 2.71 -1.35 3.81
Si 3.07 0.47 4.03
Si 2.07 2.27 4.54
Si 0.28 3.02 4.96
Si -1.62 2.62 5.31
Si -2.79 1.13 5.81
Si -2.90 -0.83 6.22
Si -1.89 -2.42 6.63
Si -0.07 -3.11 7.00
Si 1.84 -2.47 7.41
Si 2.94 -0.96 7.83
Si 2.94 1.02 8.27
Si 1.64 2.52 8.63
Si -0.23 2.92 9.04
Si -2.00 2.25 9.41
Si -2.97 0.64 9.91

Relaxed: Si25
Energy released: 981 kcal/mol, ±2%

* * *

## Star of single atoms of H, Na and O, Na7H7O7

Start (Å):
O (-0.00, 5.24, 0.05); H (-0.50, 3.89, 0.01); Na (-1.00, 2.48, -0.04); O (-1.39, 0.94, 0.00); H (-1.86, -0.45, -0.00); Na (-2.33, -1.80, 0.18); O (-2.88, -3.45, -0.10); H (-1.37, -2.96, 0.03); Na (-0.21, -2.04, -0.06); O (1.05, -1.26, 0.04); H (2.40, -0.32, -0.07); Na (3.67, 0.32, -0.07); O (4.78, 1.56, 0.08); H (2.34, 1.56, -0.05); Na (0.87, 1.61, 0.04); O (-2.37, 1.64, -0.03); H (-3.78, 1.61, -0.00); Na (-3.48, 0.55, -0.04); O (1.37, -2.96, -0.03); H (2.57, -4.02, 0.08); Na (2.25, -1.90, 0.01)

Relaxed: Na7H7O7
Energy released: 6804 kJ/mol, ±2%